Computed isomers (isolated molecules, 298.15 K):

C9H14N2O (±2 kJ/mol):

| isomer | ΔH relative to the lowest isomer listed (kJ/mol) |
| --- | --- |
| OCCn1cnc2c1CCCC2 | 0 |
| CN(CCCO)c1ccccn1 | 27 |
| CCOC[C@H](C)c1ccncn1 | 44 |
| CC(C)c1ccc(NN)cc1O | 76 |
| COC[C@H]1CCc2[nH]ncc2C1 | 77 |
| C[C@H]1[C@H]2CC[C@@H](C#N)[C@H]2[C@@H]1NO | 216 |

C12H16N2O3S (±3 kJ/mol):

| isomer | ΔH relative to the lowest isomer listed (kJ/mol) |
| --- | --- |
| Nc1ccc(/C=C/[C@H]2CC[C@@H](S(N)(=O)=O)O2)cc1 | 0 |
| CC(=O)Nc1cccc(S(=O)(=O)NCC2CC2)c1 | 11 |
| COC(=O)c1cnc(S[C@@H]2C[C@](C)(OC)C2)cn1 | 76 |
| O=S(=O)(N[C@H]1NCCCO1)[C@@H]1Cc2ccccc21 | 89 |
| CO[C@H]1Cc2cnncc2[C@@H](CCO)[C@]1(S)C=O | 132 |
| CS[C@H](CCc1ccccc1)C(=O)NC[N+](=O)[O-] | 154 |
| C#Cc1cc(CCO)c(S(N)(=O)=O)cc1N(C)C | 170 |
| CSCOC(=O)c1nonc1/C=C/C1CCCC1 | 214 |

C6H9NO4 (±0.9 kJ/mol):

| isomer | ΔH relative to the lowest isomer listed (kJ/mol) |
| --- | --- |
| C/N=C(/CC(=O)O)C(=O)OC | 0 |
| C/N=C(\CC(=O)O)C(=O)OC | 3 |

C8H9NO2S (±0.9 kJ/mol):

| isomer | ΔH relative to the lowest isomer listed (kJ/mol) |
| --- | --- |
| C/N=C(\CC(=O)O)c1cccs1 | 0 |
| C/N=C(/CC(=O)O)c1cccs1 | 1 |

C11H14O3S (±1 kJ/mol):

| isomer | ΔH relative to the lowest isomer listed (kJ/mol) |
| --- | --- |
| CS(=O)(=O)/C=C/[C@H](O)Cc1ccccc1 | 0 |
| CS(=O)(=O)/C=C\[C@H](O)Cc1ccccc1 | 3 |

C14H23N3O3S (±4 kJ/mol):

| isomer | ΔH relative to the lowest isomer listed (kJ/mol) |
| --- | --- |
| CC(C)[C@]1(NC(=O)c2c[nH]cc2S(N)(=O)=O)CCC[C@H]1C | 0 |
| N#C[C@]1(NN)CC[C@H]([C@H](O)[C@@H]2CCCSC2)C[C@@H]1C(=O)O | 79 |
| C[C@H]1CCC[C@H]2CC[C@H](S(=O)(=O)Nc3nnco3)C[C@H]2C1 | 126 |
| CN(C)[C@H]1C[C@H]2CC[C@@H](Oc3cc[nH]c3S(N)(=O)=O)[C@H]2C1 | 133 |
| CS(=O)(=O)[C@H]1C[C@H]2CCC[C@H]2[C@@H]1NCOCc1cc[nH]n1 | 160 |
| C#C[C@H]1[C@H](O)C[C@]2(S(=O)(=O)NC3NCCCN3)CCC[C@H]12 | 244 |
| C[C@H](O)O[C@@H](c1ncno1)N1CC[C@@H]1SC1CCCCC1 | 256 |

C8H13NO2 (±0.9 kJ/mol):

| isomer | ΔH relative to the lowest isomer listed (kJ/mol) |
| --- | --- |
| CO[C@H]1C[C@@H]1/C=C\NC(C)=O | 0 |
| CO[C@H]1C[C@H]1/C=C\NC(C)=O | 3 |
| CO[C@H]1C[C@H]1/C=C/NC(C)=O | 5 |
| CO[C@H]1C[C@@H]1/C=C/NC(C)=O | 7 |

C12H14O3S (±3 kJ/mol):

| isomer | ΔH relative to the lowest isomer listed (kJ/mol) |
| --- | --- |
| CC(C)c1cc2ccc(S(C)(=O)=O)cc2o1 | 0 |
| C[C@]1(C(=O)Oc2ccccc2)OCCCS1 | 8 |
| CCO[C@]1(OC(=O)c2ccccc2)CCS1 | 14 |